## Conformers of O=C[C@H](/C=C\c1ccco1)CF (computed, gas phase, atoms numbered as in the SMILES, hydrogens last, ±0.1 kcal/mol)

conformer: shape | relative energy (kcal/mol)
1: O1-C2-C3-C4 122°; C2-C3-C4-C5 82°; C4-C5-C6-C7 175°; C2-C3-C11-F12 -177° | 0.00
2: O1-C2-C3-C4 -122°; C2-C3-C4-C5 89°; C4-C5-C6-C7 -20°; C2-C3-C11-F12 61° | 0.83
3: O1-C2-C3-C4 163°; C2-C3-C4-C5 -50°; C4-C5-C6-C7 175°; C2-C3-C11-F12 -166° | 1.36
4: O1-C2-C3-C4 -124°; C2-C3-C4-C5 86°; C4-C5-C6-C7 -18°; C2-C3-C11-F12 178° | 1.93